Reaction enthalpies from bond strengths (computed, isolated molecules, 298.15 K, bond dissociation enthalpies in kcal/mol, from a machine-learned potential, ±0.5 kcal/mol):

CC(C)N1CCOC(CN)C1 + methane, C → CC(C)(C)N1CCOC(CN)C1 + hydrogen, [H][H]: ΔH 11.5 kcal/mol
  broken: C-H in CC(C)N1CCOC(CN)C1 92.1, C-H in methane, C 104.7
  formed: C-C in CC(C)(C)N1CCOC(CN)C1 81.2, H-H in hydrogen, [H][H] 104.1

CSCCCSC + bromine, BrBr → CSCCC(Br)SC + hydrogen bromide, Br: ΔH -12.5 kcal/mol
  broken: C-H in CSCCCSC 92.9, Br-Br in bromine, BrBr 46.0
  formed: C-Br in CSCCC(Br)SC 64.2, H-Br in hydrogen bromide, Br 87.2

COC(=O)c1nc(C(N)=O)c[nH]1 + chloromethane, CCl → acetamide, CC(N)=O + COC(=O)c1nc(Cl)c[nH]1: ΔH 6.5 kcal/mol
  broken: C-C in COC(=O)c1nc(C(N)=O)c[nH]1 110.3, C-Cl in chloromethane, CCl 83.6
  formed: C-C in acetamide, CC(N)=O 87.7, C-Cl in COC(=O)c1nc(Cl)c[nH]1 99.7

NC1NCCC1C=NO + hydrogen, [H][H] → C=NO + NC1CCCN1: ΔH -3.6 kcal/mol
  broken: C-C in NC1NCCC1C=NO 95.5, H-H in hydrogen, [H][H] 104.1
  formed: C-H in C=NO 105.3, C-H in NC1CCCN1 97.9